Computed conformers (gas phase, atoms numbered as in the SMILES, hydrogens last, from a machine-learned potential, ±0.1 kcal/mol)

CC(=O)N/C=C\[C@@H]1C[C@H]1CO

conformer  shape                                                                                                                                                            relative energy (kcal/mol)
1          C1-C2-N4-C5 180°; C2-N4-C5-C6 -179°; C5-C6-C7-C8 131°; C8-C9-C10-O11 147°; C9-C10-O11-H24 179°; hydrogen bond N4-H···O11 2.12 Å                                  0.00
2          C1-C2-N4-C5 178°; C2-N4-C5-C6 179°; C5-C6-C7-C8 137°; C8-C9-C10-O11 148°; C9-C10-O11-H24 91°; hydrogen bond N4-H···O11 2.18 Å                                    1.00
3          C1-C2-N4-C5 -21°; C2-N4-C5-C6 -141°; C5-C6-C7-C8 125°; C8-C9-C10-O11 140°; C9-C10-O11-H24 74°; hydrogen bond N4-H···O11 2.05 Å; hydrogen bond O11-H···O3 2.28 Å  2.65
4          C1-C2-N4-C5 178°; C2-N4-C5-C6 180°; C5-C6-C7-C8 -60°; C8-C9-C10-O11 154°; C9-C10-O11-H24 -53°                                                                    4.00
5          C1-C2-N4-C5 -178°; C2-N4-C5-C6 179°; C5-C6-C7-C8 -58°; C8-C9-C10-O11 152°; C9-C10-O11-H24 174°                                                                   4.70

C=C[C@H](C[C@H](C=C)C1CC1)c1ccc(Cl)cc1

conformer  shape                                                                                        relative energy (kcal/mol)
1          C1-C2-C3-C4 4°; C2-C3-C4-C5 176°; C3-C4-C5-C6 -62°; C4-C5-C6-C7 129°; C4-C5-C8-C9 160°       0.00
2          C1-C2-C3-C4 -115°; C2-C3-C4-C5 -178°; C3-C4-C5-C6 -61°; C4-C5-C6-C7 -121°; C4-C5-C8-C9 -84°  0.44
3          C1-C2-C3-C4 -125°; C2-C3-C4-C5 67°; C3-C4-C5-C6 -174°; C4-C5-C6-C7 117°; C4-C5-C8-C9 -166°   0.60
4          C1-C2-C3-C4 -128°; C2-C3-C4-C5 66°; C3-C4-C5-C6 -171°; C4-C5-C6-C7 -3°; C4-C5-C8-C9 -162°    0.97
5          C1-C2-C3-C4 2°; C2-C3-C4-C5 178°; C3-C4-C5-C6 -65°; C4-C5-C6-C7 -20°; C4-C5-C8-C9 150°       1.13

CN[C@@]1(OCC(N)=O)CCC[C@@H](CO)[C@@]1(C)N

conformer  shape                                                                                                                                                                                                                                                                                         relative energy (kcal/mol)
1          C1-N2-C3-O4 -81°; N2-C3-O4-C5 41°; C3-O4-C5-C6 -87°; O4-C5-C6-N7 -15°; C5-C6-N7-H24 178°; N2 on C3 axial; O4 on C3 equatorial; C13 on C12 axial; C16 on C15 axial; N17 on C15 equatorial; hydrogen bond N7-H···N17 2.23 Å; hydrogen bond N17-H···O14 1.95 Å                                   0.00
2          C1-N2-C3-O4 -88°; N2-C3-O4-C5 56°; C3-O4-C5-C6 168°; O4-C5-C6-N7 -10°; C5-C6-N7-H24 -180°; N2 on C3 axial; O4 on C3 equatorial; C13 on C12 axial; C16 on C15 axial; N17 on C15 equatorial; hydrogen bond O14-H···N2 1.85 Å                                                                    0.57
3          C1-N2-C3-O4 -101°; N2-C3-O4-C5 63°; C3-O4-C5-C6 -104°; O4-C5-C6-N7 24°; C5-C6-N7-H24 172°; N2 on C3 axial; O4 on C3 equatorial; C13 on C12 axial; C16 on C15 axial; N17 on C15 equatorial; hydrogen bond N2-H···O14 2.16 Å; hydrogen bond N7-H···N2 2.05 Å; hydrogen bond O14-H···N17 1.80 Å  1.36
4          C1-N2-C3-O4 -114°; N2-C3-O4-C5 54°; C3-O4-C5-C6 101°; O4-C5-C6-N7 21°; C5-C6-N7-H24 -4°; N2 on C3 axial; O4 on C3 equatorial; C13 on C12 axial; C16 on C15 axial; N17 on C15 equatorial; hydrogen bond O14-H···N17 1.94 Å                                                                     1.68
5          C1-N2-C3-O4 -63°; N2-C3-O4-C5 -48°; C3-O4-C5-C6 153°; O4-C5-C6-N7 -7°; C5-C6-N7-H24 173°; N2 on C3 axial; O4 on C3 equatorial; C13 on C12 axial; C16 on C15 axial; N17 on C15 equatorial; hydrogen bond N2-H···O14 1.92 Å                                                                     2.19

CN[C@@]1(OCC(N)=O)CCC[C@@H](CO)[C@]1(C)N

conformer  shape                                                                                                                                                                                                                            relative energy (kcal/mol)
1          C1-N2-C3-O4 -148°; N2-C3-O4-C5 58°; C3-O4-C5-C6 -169°; O4-C5-C6-N7 -3°; C5-C6-N7-H24 -7°; N2 on C3 equatorial; O4 on C3 axial; C13 on C12 equatorial; C16 on C15 axial; N17 on C15 equatorial; hydrogen bond O14-H···N17 1.91 Å  0.00
2          C1-N2-C3-O4 45°; N2-C3-O4-C5 57°; C3-O4-C5-C6 -179°; O4-C5-C6-N7 -10°; C5-C6-N7-H24 0°; N2 on C3 equatorial; O4 on C3 axial; C13 on C12 equatorial; C16 on C15 axial; N17 on C15 equatorial                                      2.71
3          C1-N2-C3-O4 -144°; N2-C3-O4-C5 51°; C3-O4-C5-C6 169°; O4-C5-C6-N7 -6°; C5-C6-N7-H24 -180°; N2 on C3 equatorial; O4 on C3 axial; C13 on C12 equatorial; C16 on C15 axial; N17 on C15 equatorial; hydrogen bond N2-H···N17 2.26 Å  2.73
4          C1-N2-C3-O4 22°; N2-C3-O4-C5 74°; C3-O4-C5-C6 101°; O4-C5-C6-N7 7°; C5-C6-N7-H24 -175°; N2 on C3 axial; O4 on C3 equatorial; C13 on C12 axial; C16 on C15 equatorial; N17 on C15 axial                                           5.19

CN[C@@]1(OCC(N)=O)CCC[C@H](CO)[C@@]1(C)N

conformer  shape                                                                                                                                                                                                                     relative energy (kcal/mol)
1          C1-N2-C3-O4 -56°; N2-C3-O4-C5 -48°; C3-O4-C5-C6 151°; O4-C5-C6-N7 -6°; C5-C6-N7-H24 175°; N2 on C3 axial; O4 on C3 equatorial; C13 on C12 equatorial; C16 on C15 axial; N17 on C15 equatorial                             0.00
2          C1-N2-C3-O4 -95°; N2-C3-O4-C5 60°; C3-O4-C5-C6 -179°; O4-C5-C6-N7 3°; C5-C6-N7-H24 -178°; N2 on C3 equatorial; O4 on C3 axial; C13 on C12 axial; C16 on C15 equatorial; N17 on C15 axial                                  1.10
3          C1-N2-C3-O4 -65°; N2-C3-O4-C5 145°; C3-O4-C5-C6 157°; O4-C5-C6-N7 -13°; C5-C6-N7-H24 176°; N2 on C3 axial; O4 on C3 equatorial; C13 on C12 equatorial; C16 on C15 axial; N17 on C15 equatorial                            1.23
4          C1-N2-C3-O4 -73°; N2-C3-O4-C5 -36°; C3-O4-C5-C6 135°; O4-C5-C6-N7 -6°; C5-C6-N7-H24 9°; N2 on C3 equatorial; O4 on C3 axial; C13 on C12 axial; C16 on C15 equatorial; N17 on C15 axial; hydrogen bond N2-H···N17 2.17 Å   2.42
5          C1-N2-C3-O4 37°; N2-C3-O4-C5 60°; C3-O4-C5-C6 -175°; O4-C5-C6-N7 -24°; C5-C6-N7-H24 -6°; N2 on C3 equatorial; O4 on C3 axial; C13 on C12 axial; C16 on C15 equatorial; N17 on C15 axial; hydrogen bond N7-H···O14 1.97 Å  3.06

CN[C@@]1(OCC(N)=O)CCC[C@H](CO)[C@]1(C)N

conformer  shape                                                                                                                                                                                                                                                        relative energy (kcal/mol)
1          C1-N2-C3-O4 -62°; N2-C3-O4-C5 102°; C3-O4-C5-C6 -171°; O4-C5-C6-N7 2°; C5-C6-N7-H24 178°; N2 on C3 axial; O4 on C3 equatorial; C13 on C12 equatorial; C16 on C15 equatorial; N17 on C15 axial; hydrogen bond O14-H···N17 1.97 Å                              0.00
2          C1-N2-C3-O4 -93°; N2-C3-O4-C5 56°; C3-O4-C5-C6 -177°; O4-C5-C6-N7 3°; C5-C6-N7-H24 -180°; N2 on C3 equatorial; O4 on C3 axial; C13 on C12 axial; C16 on C15 axial; N17 on C15 equatorial; hydrogen bond N7-H···O14 2.05 Å; hydrogen bond O14-H···N17 1.98 Å  0.51
3          C1-N2-C3-O4 -65°; N2-C3-O4-C5 138°; C3-O4-C5-C6 178°; O4-C5-C6-N7 -3°; C5-C6-N7-H24 175°; N2 on C3 axial; O4 on C3 equatorial; C13 on C12 equatorial; C16 on C15 equatorial; N17 on C15 axial; hydrogen bond N17-H···O14 2.07 Å                              1.75
4          C1-N2-C3-O4 -64°; N2-C3-O4-C5 133°; C3-O4-C5-C6 -177°; O4-C5-C6-N7 4°; C5-C6-N7-H24 180°; N2 on C3 axial; O4 on C3 equatorial; C13 on C12 equatorial; C16 on C15 equatorial; N17 on C15 axial                                                                3.79
5          C1-N2-C3-O4 59°; N2-C3-O4-C5 60°; C3-O4-C5-C6 -156°; O4-C5-C6-N7 9°; C5-C6-N7-H24 -175°; N2 on C3 axial; O4 on C3 equatorial; C13 on C12 equatorial; C16 on C15 equatorial; N17 on C15 axial                                                                 5.95